# Calculated addition of bromine to the C=C bond with BrBr by substituent (gas phase, 298.15 K, machine-learned potential, ±3 kJ/mol)

substituent,molecule,product,reaction enthalpy (kJ/mol)
H,CS(=O)(=O)C1=CCCC1,CS(=O)(=O)C1(Br)CCCC1Br,-105
silyl,CS(=O)(=O)C1=CCCC1[SiH3],CS(=O)(=O)C1(Br)C([SiH3])CCC1Br,-100
propargyl,C#CCC1CCC=C1S(C)(=O)=O,C#CCC1CCC(Br)C1(Br)S(C)(=O)=O,-100
acetamido,CC(=O)NC1CCC=C1S(C)(=O)=O,CC(=O)NC1CCC(Br)C1(Br)S(C)(=O)=O,-93
mercapto,CS(=O)(=O)C1=CCCC1S,CS(=O)(=O)C1(Br)C(S)CCC1Br,-90
4-pyridyl,CS(=O)(=O)C1=CCCC1c1ccncc1,CS(=O)(=O)C1(Br)C(Br)CCC1c1ccncc1,-88
2-thienyl,CS(=O)(=O)C1=CCCC1c1cccs1,CS(=O)(=O)C1(Br)C(Br)CCC1c1cccs1,-87
bromo,CS(=O)(=O)C1=CCCC1Br,CS(=O)(=O)C1(Br)C(Br)CCC1Br,-75